Bond dissociation enthalpies of N#CC1COC1=O, calculated (gas phase, 298.15 K, ±0.4 kcal/mol):

{"bond": "C-H", "radicals_formed": "N#C[C]1COC1=O + hydrogen atom, [H]", "bond_dissociation_enthalpy_kcal_per_mol": 93.2}
{"bond": "C-H", "radicals_formed": "N#CC1[CH]OC1=O + hydrogen atom, [H]", "bond_dissociation_enthalpy_kcal_per_mol": 102.7}
{"bond": "C-C", "radicals_formed": "[C]#N + O=C1[CH]CO1", "bond_dissociation_enthalpy_kcal_per_mol": 114.3}